## Conformers, computed (isolated molecules, atoms numbered as in the SMILES, hydrogens last, machine-learned potential, ±0.4 kJ/mol)

### CC(C)/C=C\C=C/S

conformer: shape | energy above the lowest (kJ/mol)
1: C1-C2-C4-C5 -119°; C4-C5-C6-C7 -180°; C6-C7-S8-H20 179° | 0.0
2: C1-C2-C4-C5 -124°; C4-C5-C6-C7 172°; C6-C7-S8-H20 -12° | 2.5
3: C1-C2-C4-C5 -132°; C4-C5-C6-C7 62°; C6-C7-S8-H20 5° | 8.6
4: C1-C2-C4-C5 108°; C4-C5-C6-C7 60°; C6-C7-S8-H20 170° | 11.4
5: C1-C2-C4-C5 64°; C4-C5-C6-C7 -180°; C6-C7-S8-H20 -180° | 12.7

### CC(C)/C=C\C=C\S

1: C1-C2-C4-C5 119°; C4-C5-C6-C7 180°; C6-C7-S8-H20 0° | 0.0
2: C1-C2-C4-C5 -119°; C4-C5-C6-C7 180°; C6-C7-S8-H20 -178° | 1.1
3: C1-C2-C4-C5 63°; C4-C5-C6-C7 -180°; C6-C7-S8-H20 0° | 12.3
4: C1-C2-C4-C5 107°; C4-C5-C6-C7 -40°; C6-C7-S8-H20 -4° | 12.5
5: C1-C2-C4-C5 64°; C4-C5-C6-C7 180°; C6-C7-S8-H20 -178° | 13.4

### CC(C)/C=C\C=C\S(C)(=O)=O

1: C1-C2-C4-C5 -116°; C4-C5-C6-C7 179°; C6-C7-S8-C9 -113° | 0.0
2: C1-C2-C4-C5 -114°; C4-C5-C6-C7 180°; C6-C7-S8-C9 113° | 0.1
3: C1-C2-C4-C5 112°; C4-C5-C6-C7 -178°; C6-C7-S8-C9 114° | 0.1
4: C1-C2-C4-C5 111°; C4-C5-C6-C7 -179°; C6-C7-S8-C9 -112° | 0.2
5: C1-C2-C4-C5 108°; C4-C5-C6-C7 -41°; C6-C7-S8-C9 113° | 12.4

### CC(C)/C=C/C=C\c1ccc(C#N)cc1

1: C1-C2-C4-C5 116°; C4-C5-C6-C7 -177°; C6-C7-C8-C9 40° | 0.0
2: C1-C2-C4-C5 -1°; C4-C5-C6-C7 177°; C6-C7-C8-C9 142° | 0.5
3: C1-C2-C4-C5 123°; C4-C5-C6-C7 -176°; C6-C7-C8-C9 40° | 0.5

### CC(C)/C=C\C=C\c1ccc(C#N)cc1

1: C1-C2-C4-C5 123°; C4-C5-C6-C7 180°; C6-C7-C8-C9 174° | 0.0
2: C1-C2-C4-C5 -64°; C4-C5-C6-C7 -179°; C6-C7-C8-C9 4° | 12.2
3: C1-C2-C4-C5 106°; C4-C5-C6-C7 -38°; C6-C7-C8-C9 166° | 13.4

### CC(C)/C=C/C=C/c1ccc(Cl)cc1

1: C1-C2-C4-C5 -119°; C4-C5-C6-C7 -180°; C6-C7-C8-C9 4° | 0.0
2: C1-C2-C4-C5 -117°; C4-C5-C6-C7 -178°; C6-C7-C8-C9 14° | 0.3
3: C1-C2-C4-C5 -2°; C4-C5-C6-C7 -180°; C6-C7-C8-C9 -175° | 1.1
4: C1-C2-C4-C5 118°; C4-C5-C6-C7 33°; C6-C7-C8-C9 -165° | 13.2